## Enthalpies of isomers, calculated (gas phase, 298.15 K, ±0.2 kcal/mol)

### C8H9F3O3

isomer: ΔH relative to the lowest isomer listed (kcal/mol)
CC(=O)C/C=C\C(=O)OCC(F)(F)F: 0.0
CC(=O)C/C=C/C(=O)OCC(F)(F)F: 0.1

### C4H14Si2

C[Si](C)(C)C[SiH3]: 0.0
CC(C)C[SiH2][SiH3]: 33.5
C[SiH2][Si](C)(C)C: 5.0

### C7H10FN

C#CCC/C(CF)=N\C: 0.0
C#CCC/C(CF)=N/C: 1.2